**Calculated vibrations (gas phase, harmonic)**

ClCCBc1ccncc1, C7H9BClN

Vibrational wavenumbers, cm⁻¹: 22, 35, 101, 131, 209, 246, 350, 368, 378, 462, 563, 602, 676, 702, 751, 801, 811, 891, 902, 935, 991, 1006, 1008, 1012, 1023, 1085, 1096, 1118, 1164, 1190, 1241, 1245, 1272, 1326, 1345, 1384, 1427, 1436, 1499, 1526, 1580, 1639, 2596, 2974, 3077, 3092, 3154, 3172, 3174, 3192, 3195
Zero-point energy: 389.8 kJ/mol
Entropy at 298.15 K (vibrations below 60 cm^-1 counted as 60): 412.0 J/(mol K)
Rotational constants (GHz): 2.985, 0.453, 0.442

Clc1ccc(CBc2cccs2)cc1, C11H10BClS

Vibrational wavenumbers, cm⁻¹: 32, 36, 56, 86, 116, 161, 231, 245, 301, 352, 377, 413, 447, 484, 526, 575, 590, 625, 652, 654, 670, 739, 748, 765, 797, 840, 847, 862, 883, 914, 920, 938, 961, 979, 1035, 1068, 1095, 1106, 1117, 1120, 1149, 1197, 1214, 1220, 1289, 1294, 1309, 1335, 1380, 1431, 1438, 1445, 1530, 1534, 1618, 1647, 2586, 3005, 3042, 3175, 3176, 3208, 3210, 3211, 3225, 3244
Zero-point energy: 469.4 kJ/mol
Entropy at 298.15 K (vibrations below 60 cm^-1 counted as 60): 473.4 J/(mol K)
Rotational constants (GHz): 1.037, 0.329, 0.274

FBCCCl, C2H5BClF

Vibrational wavenumbers, cm⁻¹: 60, 139, 149, 285, 561, 576, 776, 822, 838, 1001, 1079, 1126, 1144, 1255, 1305, 1342, 1358, 1445, 1500, 2639, 3026, 3060, 3097, 3156
Zero-point energy: 189.8 kJ/mol
Entropy at 298.15 K (vibrations below 60 cm^-1 counted as 60): 333.8 J/(mol K)
Rotational constants (GHz): 14.881, 1.509, 1.393

FBCCF, C2H5BF2

Vibrational wavenumbers, cm⁻¹: 65, 148, 151, 369, 581, 603, 833, 847, 1034, 1056, 1091, 1129, 1230, 1282, 1321, 1356, 1419, 1461, 1527, 2640, 3025, 3059, 3067, 3119
Zero-point energy: 193.9 kJ/mol
Entropy at 298.15 K (vibrations below 60 cm^-1 counted as 60): 323.5 J/(mol K)
Rotational constants (GHz): 14.989, 2.365, 2.095

FBCc1cccs1, C5H6BFS

Vibrational wavenumbers, cm⁻¹: 23, 52, 139, 251, 282, 393, 500, 557, 584, 678, 705, 757, 790, 836, 868, 913, 922, 990, 1054, 1088, 1110, 1119, 1178, 1229, 1284, 1364, 1394, 1464, 1475, 1569, 2637, 3060, 3120, 3207, 3224, 3257
Zero-point energy: 263.6 kJ/mol
Entropy at 298.15 K (vibrations below 60 cm^-1 counted as 60): 373.1 J/(mol K)
Rotational constants (GHz): 3.641, 1.105, 0.941